## Calculated conformers (gas phase, atoms numbered as in the SMILES, hydrogens last, ±0.4 kJ/mol)

### COc1ccc([C@H]2O[C@H]2C(C)(C)C)cc1

| conformer | shape | ΔE (kJ/mol) |
| --- | --- | --- |
| 1 | C1-O2-C3-C4 -180°; C5-C6-C7-O8 -161°; O8-C9-C10-C11 40° | 0.00 |
| 2 | C1-O2-C3-C4 1°; C5-C6-C7-O8 -161°; O8-C9-C10-C11 161° | 0.65 |

### C[C@H](N)c1nnn(C(F)F)n1

| conformer | shape | ΔE (kJ/mol) |
| --- | --- | --- |
| 1 | C1-C2-N3-H16 -65°; C1-C2-C4-N5 -77°; N6-N7-C8-F9 -123° | 0.00 |
| 2 | C1-C2-N3-H16 -63°; C1-C2-C4-N5 -56°; N6-N7-C8-F9 -119° | 0.01 |
| 3 | C1-C2-N3-H16 -177°; C1-C2-C4-N5 169°; N6-N7-C8-F9 -121° | 2.06 |
| 4 | C1-C2-N3-H16 55°; C1-C2-C4-N5 71°; N6-N7-C8-F9 -120° | 3.32 |
| 5 | C1-C2-N3-H16 54°; C1-C2-C4-N5 71°; N6-N7-C8-F9 54° | 6.98 |

### CC(=O)OCC[C@H](Br)C(N)=O

| conformer | shape | ΔE (kJ/mol) |
| --- | --- | --- |
| 1 | C1-C2-O4-C5 178°; C2-O4-C5-C6 -83°; O4-C5-C6-C7 -59°; C5-C6-C7-Br8 -67°; C6-C7-C9-N10 104° | 0.00 |
| 2 | C1-C2-O4-C5 -177°; C2-O4-C5-C6 -94°; O4-C5-C6-C7 75°; C5-C6-C7-Br8 -174°; C6-C7-C9-N10 -168° | 1.62 |
| 3 | C1-C2-O4-C5 180°; C2-O4-C5-C6 82°; O4-C5-C6-C7 59°; C5-C6-C7-Br8 -169°; C6-C7-C9-N10 -171° | 2.12 |
| 4 | C1-C2-O4-C5 178°; C2-O4-C5-C6 83°; O4-C5-C6-C7 61°; C5-C6-C7-Br8 -168°; C6-C7-C9-N10 -173° | 2.20 |
| 5 | C1-C2-O4-C5 179°; C2-O4-C5-C6 176°; O4-C5-C6-C7 61°; C5-C6-C7-Br8 -170°; C6-C7-C9-N10 -169° | 3.00 |